Geometry of SC#CCS, C3H4S2 (calculated, gas phase, Å, at the energy minimum)

Rotational constants (GHz): 14.707, 0.974, 0.928

9
SC#CCS C3H4S2
S 2.6058 -1.6490 -0.3053
C 1.1092 -0.9043 -0.0656
C 0.0125 -0.4021 0.0228
C -1.2921 0.2309 0.1113
S -1.2324 2.0534 0.0816
H 3.1217 -1.3379 0.8904
H -1.7754 -0.0175 1.0550
H -1.9352 -0.1242 -0.6905
H -0.6142 2.1508 -1.0995